Computed conformers (gas phase, atoms numbered as in the SMILES, hydrogens last, ±0.004 eV):

NS(=O)(=O)[C@H]1CCOCO1

conformer	shape	relative energy (eV)
1	H11-N1-S2-O3 -52°; N1-S2-C5-C6 -171°; S2 on C5 equatorial	0.000
2	H11-N1-S2-O3 -175°; N1-S2-C5-C6 -72°; S2 on C5 equatorial	0.004
3	H11-N1-S2-O3 118°; N1-S2-C5-C6 -179°; S2 on C5 equatorial	0.014
4	H11-N1-S2-O3 -118°; N1-S2-C5-C6 -63°; S2 on C5 equatorial	0.015
5	H11-N1-S2-O3 2°; N1-S2-C5-C6 65°; S2 on C5 equatorial	0.091

N#C[C@](O)(Cc1ccncc1)B(O)O

conformer	shape	relative energy (eV)
1	C2-C3-O4-H15 -51°; C2-C3-C5-C6 -176°; C3-C5-C6-C7 95°; C2-C3-B12-O13 62°; C3-B12-O13-H22 -179°; hydrogen bond O14-H···O4 2.15 Å	0.000
2	C2-C3-O4-H15 148°; C2-C3-C5-C6 -65°; C3-C5-C6-C7 -92°; C2-C3-B12-O13 -159°; C3-B12-O13-H22 178°; hydrogen bond O4-H···O13 2.25 Å	0.054

c1cncc(CS[C@H]2CCN[C@H]3CCOCC[C@H]3S2)c1

conformer	shape	relative energy (eV)
1	C4-C5-C6-S7 113°; C5-C6-S7-C8 -52°; C6-S7-C8-C9 170°	0.000
2	C4-C5-C6-S7 -68°; C5-C6-S7-C8 -53°; C6-S7-C8-C9 169°	0.039
3	C4-C5-C6-S7 -71°; C5-C6-S7-C8 -53°; C6-S7-C8-C9 172°	0.069
4	C4-C5-C6-S7 -114°; C5-C6-S7-C8 67°; C6-S7-C8-C9 152°	0.101
5	C4-C5-C6-S7 -97°; C5-C6-S7-C8 179°; C6-S7-C8-C9 165°	0.131

c1cncc(CS[C@H]2CCN[C@H]3CCOCC[C@@H]3S2)c1

conformer	shape	relative energy (eV)
1	C4-C5-C6-S7 -72°; C5-C6-S7-C8 -60°; C6-S7-C8-C9 170°	0.000
2	C4-C5-C6-S7 -57°; C5-C6-S7-C8 -57°; C6-S7-C8-C9 173°	0.004
3	C4-C5-C6-S7 113°; C5-C6-S7-C8 -47°; C6-S7-C8-C9 169°	0.006
4	C4-C5-C6-S7 108°; C5-C6-S7-C8 -50°; C6-S7-C8-C9 168°	0.058
5	C4-C5-C6-S7 -124°; C5-C6-S7-C8 56°; C6-S7-C8-C9 56°	0.065

N#Cc1ccc(COCOC[N+](=O)[O-])cc1

conformer	shape	relative energy (eV)
1	C5-C6-C7-O8 -88°; C6-C7-O8-C9 -179°; C7-O8-C9-O10 -77°; O8-C9-O10-C11 -62°; C9-O10-C11-N12 89°	0.000
2	C5-C6-C7-O8 -79°; C6-C7-O8-C9 -179°; C7-O8-C9-O10 77°; O8-C9-O10-C11 62°; C9-O10-C11-N12 -91°	0.003
3	C5-C6-C7-O8 -155°; C6-C7-O8-C9 -178°; C7-O8-C9-O10 -69°; O8-C9-O10-C11 -67°; C9-O10-C11-N12 -83°	0.034
4	C5-C6-C7-O8 -47°; C6-C7-O8-C9 -74°; C7-O8-C9-O10 -74°; O8-C9-O10-C11 166°; C9-O10-C11-N12 -82°	0.066

C=CCC/C(CC=C)=N/C

conformer	shape	relative energy (eV)
1	C1-C2-C3-C4 118°; C2-C3-C4-C5 178°; C3-C4-C5-C6 172°; C4-C5-C6-C7 -90°; C5-C6-C7-C8 -8°	0.000
2	C1-C2-C3-C4 119°; C2-C3-C4-C5 180°; C3-C4-C5-C6 80°; C4-C5-C6-C7 91°; C5-C6-C7-C8 8°	0.026
3	C1-C2-C3-C4 -116°; C2-C3-C4-C5 64°; C3-C4-C5-C6 -97°; C4-C5-C6-C7 -88°; C5-C6-C7-C8 -9°	0.032
4	C1-C2-C3-C4 -2°; C2-C3-C4-C5 -69°; C3-C4-C5-C6 -55°; C4-C5-C6-C7 101°; C5-C6-C7-C8 124°	0.049
5	C1-C2-C3-C4 -121°; C2-C3-C4-C5 179°; C3-C4-C5-C6 -82°; C4-C5-C6-C7 -90°; C5-C6-C7-C8 -122°	0.055